Calculated enthalpies of homolysis (gas phase, 298.15 K, some bonds left out, ±0.02 eV)

C#CCCc1cccc(C(=O)O)c1:

bond  radicals formed                                enthalpy of homolysis (eV)
C-C   [C]#C + [CH2]Cc1cccc(C(=O)O)c1                 5.446
C-C   C#C[CH2] + [CH2]c1cccc(C(=O)O)c1               2.904
C-C   C#CC[CH2] + O=C(O)c1c[c]ccc1                   4.516
C-C   C#CCCc1c[c]ccc1 + O=[C]O                       4.636
C-O   C#CCCc1cccc([C]=O)c1 + hydroxyl radical, [OH]  4.750
C-H   [C]#CCCc1cccc(C(=O)O)c1 + hydrogen atom, [H]   5.779
C-H   C#C[CH]Cc1cccc(C(=O)O)c1 + hydrogen atom, [H]  3.881
C-H   C#CC[CH]c1cccc(C(=O)O)c1 + hydrogen atom, [H]  3.892
C-H   C#CCCc1[c]ccc(C(=O)O)c1 + hydrogen atom, [H]   4.888
C-H   C#CCCc1c[c]cc(C(=O)O)c1 + hydrogen atom, [H]   4.898
C-H   C#CCCc1cc[c]c(C(=O)O)c1 + hydrogen atom, [H]   4.946
O-H   C#CCCc1cccc(C([O])=O)c1 + hydrogen atom, [H]   4.743
C-H   C#CCCc1[c]c(C(=O)O)ccc1 + hydrogen atom, [H]   4.928

C#CCCc1cccc(C)c1:

bond  radicals formed                            enthalpy of homolysis (eV)
C-C   [C]#C + [CH2]Cc1cccc(C)c1                  5.447
C-C   C#C[CH2] + [CH2]c1cccc(C)c1                2.889
C-C   C#CC[CH2] + Cc1c[c]ccc1                    4.489
C-C   C#CCCc1c[c]ccc1 + methyl radical, [CH3]    4.472
C-H   [C]#CCCc1cccc(C)c1 + hydrogen atom, [H]    5.776
C-H   C#C[CH]Cc1cccc(C)c1 + hydrogen atom, [H]   3.878
C-H   C#CC[CH]c1cccc(C)c1 + hydrogen atom, [H]   3.853
C-H   C#CCCc1[c]ccc(C)c1 + hydrogen atom, [H]    4.894
C-H   C#CCCc1c[c]cc(C)c1 + hydrogen atom, [H]    4.876
C-H   C#CCCc1cc[c]c(C)c1 + hydrogen atom, [H]    4.892
C-H   C#CCCc1cccc([CH2])c1 + hydrogen atom, [H]  3.883
C-H   C#CCCc1[c]c(C)ccc1 + hydrogen atom, [H]    4.874

C#CCCc1cccc(C=C)c1:

bond  radicals formed                             enthalpy of homolysis (eV)
C-C   [C]#C + [CH2]Cc1cccc(C=C)c1                 5.447
C-C   C#C[CH2] + [CH2]c1cccc(C=C)c1               2.888
C-C   C#CC[CH2] + C=Cc1c[c]ccc1                   4.494
C-C   C#CCCc1c[c]ccc1 + vinyl radical, [CH]=C     5.022
C-H   [C]#CCCc1cccc(C=C)c1 + hydrogen atom, [H]   5.777
C-H   C#C[CH]Cc1cccc(C=C)c1 + hydrogen atom, [H]  3.876
C-H   C#CC[CH]c1cccc(C=C)c1 + hydrogen atom, [H]  3.891
C-H   C#CCCc1[c]ccc(C=C)c1 + hydrogen atom, [H]   4.897
C-H   C#CCCc1c[c]cc(C=C)c1 + hydrogen atom, [H]   4.881
C-H   C#CCCc1cc[c]c(C=C)c1 + hydrogen atom, [H]   4.876
C-H   C#CCCc1cccc([C]=C)c1 + hydrogen atom, [H]   4.475
C-H   [CH]=Cc1cccc(CCC#C)c1 + hydrogen atom, [H]  4.809
C-H   C#CCCc1[c]c(C=C)ccc1 + hydrogen atom, [H]   4.861

C#CCCc1cccc(F)c1:

bond  radicals formed                           enthalpy of homolysis (eV)
C-C   [C]#C + [CH2]Cc1cccc(F)c1                 5.440
C-C   C#C[CH2] + [CH2]c1cccc(F)c1               2.887
C-C   C#CC[CH2] + Fc1c[c]ccc1                   4.504
C-F   C#CCCc1c[c]ccc1 + fluorine atom, [F]      5.486
C-H   [C]#CCCc1cccc(F)c1 + hydrogen atom, [H]   5.782
C-H   C#C[CH]Cc1cccc(F)c1 + hydrogen atom, [H]  3.878
C-H   C#CC[CH]c1cccc(F)c1 + hydrogen atom, [H]  3.863
C-H   C#CCCc1[c]ccc(F)c1 + hydrogen atom, [H]   4.927
C-H   C#CCCc1c[c]cc(F)c1 + hydrogen atom, [H]   4.898
C-H   C#CCCc1cc[c]c(F)c1 + hydrogen atom, [H]   5.008
C-H   C#CCCc1[c]c(F)ccc1 + hydrogen atom, [H]   4.993

C#CCCc1cccc(N(C)C)c1:

bond  radicals formed                                enthalpy of homolysis (eV)
C-C   [C]#C + [CH2]Cc1cccc(N(C)C)c1                  5.451
C-C   C#C[CH2] + [CH2]c1cccc(N(C)C)c1                2.907
C-C   C#CC[CH2] + CN(C)c1c[c]ccc1                    4.484
C-N   C#CCCc1c[c]ccc1 + C[N]C                        4.097
C-N   C#CCCc1cccc([N]C)c1 + methyl radical, [CH3]    3.029
C-H   [C]#CCCc1cccc(N(C)C)c1 + hydrogen atom, [H]    5.771
C-H   C#C[CH]Cc1cccc(N(C)C)c1 + hydrogen atom, [H]   3.867
C-H   C#CC[CH]c1cccc(N(C)C)c1 + hydrogen atom, [H]   3.876
C-H   C#CCCc1[c]ccc(N(C)C)c1 + hydrogen atom, [H]    4.931
C-H   C#CCCc1c[c]cc(N(C)C)c1 + hydrogen atom, [H]    4.864
C-H   C#CCCc1cc[c]c(N(C)C)c1 + hydrogen atom, [H]    4.833
C-H   C#CCCc1cccc(N([CH2])C)c1 + hydrogen atom, [H]  3.906
C-H   C#CCCc1[c]c(N(C)C)ccc1 + hydrogen atom, [H]    4.820

C#CCCc1cccc(OC)c1:

bond  radicals formed                             enthalpy of homolysis (eV)
C-C   [C]#C + [CH2]Cc1cccc(OC)c1                  5.443
C-C   C#C[CH2] + [CH2]c1cccc(OC)c1                2.885
C-C   C#CC[CH2] + COc1c[c]ccc1                    4.488
C-O   C#CCCc1c[c]ccc1 + methoxy radical, C[O]     4.413
C-O   C#CCCc1cccc([O])c1 + methyl radical, [CH3]  2.816
C-H   [C]#CCCc1cccc(OC)c1 + hydrogen atom, [H]    5.777
C-H   C#C[CH]Cc1cccc(OC)c1 + hydrogen atom, [H]   3.865
C-H   C#CC[CH]c1cccc(OC)c1 + hydrogen atom, [H]   3.859
C-H   C#CCCc1[c]ccc(OC)c1 + hydrogen atom, [H]    4.925
C-H   C#CCCc1c[c]cc(OC)c1 + hydrogen atom, [H]    4.873
C-H   C#CCCc1cc[c]c(OC)c1 + hydrogen atom, [H]    4.893
C-H   C#CCCc1cccc(O[CH2])c1 + hydrogen atom, [H]  4.232
C-H   C#CCCc1[c]c(OC)ccc1 + hydrogen atom, [H]    4.879

C#CCCc1cccc(SC)c1:

bond  radicals formed                             enthalpy of homolysis (eV)
C-C   [C]#C + [CH2]Cc1cccc(SC)c1                  5.434
C-C   C#C[CH2] + [CH2]c1cccc(SC)c1                2.880
C-C   C#CC[CH2] + CSc1c[c]ccc1                    4.484
C-S   C#CCCc1c[c]ccc1 + C[S]                      3.737
C-S   C#CCCc1cccc([S])c1 + methyl radical, [CH3]  2.914
C-H   [C]#CCCc1cccc(SC)c1 + hydrogen atom, [H]    5.781
C-H   C#C[CH]Cc1cccc(SC)c1 + hydrogen atom, [H]   3.856
C-H   C#CC[CH]c1cccc(SC)c1 + hydrogen atom, [H]   3.890
C-H   C#CCCc1[c]ccc(SC)c1 + hydrogen atom, [H]    4.906
C-H   C#CCCc1c[c]cc(SC)c1 + hydrogen atom, [H]    4.871
C-H   C#CCCc1cc[c]c(SC)c1 + hydrogen atom, [H]    4.870
C-H   C#CCCc1cccc(S[CH2])c1 + hydrogen atom, [H]  4.068
C-H   C#CCCc1[c]c(SC)ccc1 + hydrogen atom, [H]    4.855

C#CCc1cccc(C(=O)OO)c1:

bond  radicals formed                                  enthalpy of homolysis (eV)
C-C   [C]#C + [CH2]c1cccc(C(=O)OO)c1                   4.874
C-C   C#C[CH2] + O=C(OO)c1c[c]ccc1                     3.975
C-O   C#CCc1cccc([C]=O)c1 + [O]O                       3.571
O-O   C#CCc1cccc(C([O])=O)c1 + hydroxyl radical, [OH]  1.965
C-H   [C]#CCc1cccc(C(=O)OO)c1 + hydrogen atom, [H]     5.797
C-H   C#C[CH]c1cccc(C(=O)OO)c1 + hydrogen atom, [H]    3.464
C-H   C#CCc1[c]ccc(C(=O)OO)c1 + hydrogen atom, [H]     4.893
C-H   C#CCc1c[c]cc(C(=O)OO)c1 + hydrogen atom, [H]     4.907
C-H   C#CCc1cc[c]c(C(=O)OO)c1 + hydrogen atom, [H]     4.985
O-H   C#CCc1cccc(C(=O)O[O])c1 + hydrogen atom, [H]     4.219
C-H   C#CCc1[c]c(C(=O)OO)ccc1 + hydrogen atom, [H]     4.932